Molecules relaxed and distorted: calculated positions (Å); atoms in the order of the SMILES, hydrogens last

C=C(/C=C/CC#N)c1ccc(C#N)cc1

5.9 kcal/mol higher:
25
positions
C 0.679 1.989 1.867
C 0.108 1.158 1.018
C -1.346 1.138 0.757
C -1.987 0.346 -0.089
C -3.465 0.341 -0.315
C -4.157 1.380 0.451
N -4.667 2.210 1.054
C 0.924 0.128 0.302
C 1.132 -1.153 0.815
C 1.909 -2.091 0.141
C 2.451 -1.771 -1.098
C 3.198 -2.780 -1.807
N 3.851 -3.555 -2.388
C 2.219 -0.505 -1.693
C 1.471 0.423 -0.988
H 0.082 2.692 2.379
H 1.724 1.970 2.000
H -1.894 1.876 1.347
H -1.477 -0.402 -0.628
H -3.684 0.518 -1.379
H -3.881 -0.617 -0.125
H 0.750 -1.386 1.807
H 2.080 -3.047 0.577
H 2.627 -0.283 -2.622
H 1.263 1.361 -1.406

Relaxed:
25
positions
C 0.680 1.980 1.856
C 0.107 1.123 1.000
C -1.336 1.156 0.762
C -1.980 0.336 -0.074
C -3.462 0.362 -0.327
C -4.164 1.384 0.448
N -4.695 2.199 1.073
C 0.923 0.116 0.271
C 1.150 -1.144 0.826
C 1.907 -2.089 0.148
C 2.442 -1.777 -1.103
C 3.221 -2.753 -1.809
N 3.846 -3.543 -2.380
C 2.219 -0.522 -1.669
C 1.459 0.415 -0.982
H 0.086 2.712 2.387
H 1.745 1.963 2.039
H -1.892 1.905 1.314
H -1.434 -0.416 -0.630
H -3.661 0.539 -1.386
H -3.902 -0.609 -0.089
H 0.733 -1.379 1.796
H 2.088 -3.062 0.579
H 2.639 -0.288 -2.636
H 1.281 1.390 -1.416

CC#C[C@H](N)C(=O)NCCOC

92.6 kcal/mol higher:
26
positions
C -1.051 1.857 3.330
C -0.441 2.098 1.982
C 0.051 2.053 0.795
C 0.604 2.270 -0.581
N -0.441 2.562 -1.413
C 1.295 0.930 -1.019
O 2.439 0.793 -0.431
N 0.581 0.044 -1.555
C 1.030 -1.283 -1.857
C 0.714 -2.159 -0.760
O -0.716 -2.455 -0.747
C -1.275 -3.194 0.296
H -1.802 2.537 3.462
H -0.181 2.202 3.967
H -1.350 0.900 3.575
H 1.395 3.007 -0.586
H -0.146 2.851 -2.182
H -1.180 3.105 -0.961
H -0.454 0.332 -1.750
H 0.648 -1.531 -3.018
H 2.181 -1.224 -1.920
H 1.066 -3.161 -0.890
H 0.959 -1.891 0.113
H -0.921 -2.661 1.386
H -2.331 -3.110 0.348
H -0.797 -4.235 0.172

Relaxed:
26
positions
C -0.933 1.902 3.323
C -0.400 2.014 1.969
C 0.053 2.102 0.855
C 0.574 2.204 -0.508
N -0.529 2.468 -1.437
C 1.299 0.891 -0.852
O 2.430 0.679 -0.452
N 0.579 0.037 -1.604
C 1.047 -1.306 -1.856
C 0.646 -2.262 -0.756
O -0.761 -2.365 -0.758
C -1.224 -3.147 0.318
H -1.758 2.597 3.470
H -0.163 2.128 4.056
H -1.299 0.894 3.510
H 1.354 2.970 -0.524
H -0.171 2.865 -2.296
H -1.164 3.138 -1.029
H -0.381 0.291 -1.778
H 0.638 -1.650 -2.805
H 2.132 -1.273 -1.926
H 1.101 -3.245 -0.927
H 1.000 -1.880 0.209
H -0.932 -2.708 1.277
H -2.308 -3.180 0.254
H -0.829 -4.165 0.265

CC(=O)N[C@H]1C=C([SiH3])C1

16.5 kcal/mol higher:
20
positions
C -2.430 2.602 1.030
C -0.987 2.124 1.002
O -0.058 2.752 1.438
N -0.776 0.865 0.505
C 0.536 0.321 0.399
C 0.562 -1.290 0.627
C 1.017 -1.567 -0.604
Si 1.636 -3.091 -1.301
C 1.031 -0.081 -0.973
H -2.643 2.817 2.039
H -2.386 3.617 0.566
H -3.133 1.916 0.605
H -1.487 0.323 0.096
H 1.128 0.870 0.981
H 0.310 -1.950 1.438
H 0.977 -3.396 -2.548
H 3.071 -2.961 -1.644
H 1.377 -4.223 -0.428
H 2.000 0.298 -1.311
H 0.291 0.151 -1.818

Relaxed:
20
positions
C -2.381 2.619 1.044
C -0.960 2.113 1.024
O -0.035 2.777 1.454
N -0.793 0.864 0.504
C 0.493 0.236 0.384
C 0.558 -1.253 0.633
C 1.062 -1.557 -0.582
Si 1.648 -3.135 -1.351
C 1.011 -0.103 -1.053
H -2.663 2.822 2.075
H -2.422 3.560 0.499
H -3.093 1.921 0.610
H -1.596 0.385 0.137
H 1.191 0.834 0.967
H 0.322 -1.850 1.504
H 0.915 -3.387 -2.608
H 3.087 -3.045 -1.667
H 1.416 -4.251 -0.414
H 1.964 0.350 -1.330
H 0.277 0.099 -1.831

CSCC(=O)OC(=O)Cc1ccc([N+](=O)[O-])cc1

6.8 kcal/mol higher:
29
positions
C -0.496 -1.089 -1.940
S 1.301 -1.031 -1.841
C 1.609 -2.655 -1.128
C 0.887 -2.890 0.178
O 0.224 -3.851 0.412
O 0.896 -1.862 1.110
C 1.977 -1.032 1.246
O 3.093 -1.340 0.949
C 1.564 0.257 1.916
C 0.399 0.926 1.235
C 0.627 1.864 0.228
C -0.435 2.465 -0.434
C -1.725 2.114 -0.069
N -2.854 2.738 -0.770
O -2.596 3.526 -1.667
O -3.981 2.427 -0.417
C -2.068 1.174 0.953
C -0.912 0.600 1.582
H -0.941 -1.133 -0.948
H -0.809 -0.166 -2.425
H -0.823 -1.936 -2.540
H 1.292 -3.447 -1.801
H 2.683 -2.719 -0.967
H 2.439 0.900 1.933
H 1.301 0.007 2.945
H 1.640 2.117 -0.048
H -0.279 3.190 -1.218
H -3.006 0.955 1.189
H -1.094 -0.130 2.358

Relaxed:
29
positions
C -0.496 -1.089 -1.940
S 1.301 -1.031 -1.841
C 1.609 -2.655 -1.128
C 0.887 -2.890 0.178
O 0.224 -3.851 0.412
O 0.896 -1.862 1.110
C 1.977 -1.032 1.246
O 3.093 -1.340 0.949
C 1.564 0.257 1.916
C 0.399 0.926 1.235
C 0.627 1.864 0.228
C -0.435 2.465 -0.434
C -1.725 2.114 -0.069
N -2.854 2.738 -0.770
O -2.596 3.526 -1.667
O -3.981 2.427 -0.417
C -1.987 1.193 0.933
C -0.912 0.600 1.582
H -0.941 -1.133 -0.948
H -0.809 -0.166 -2.425
H -0.823 -1.936 -2.540
H 1.292 -3.447 -1.801
H 2.683 -2.719 -0.967
H 2.439 0.900 1.933
H 1.301 0.007 2.945
H 1.640 2.117 -0.048
H -0.279 3.190 -1.218
H -3.006 0.955 1.189
H -1.094 -0.130 2.358

C=C[C@H](CCO)OC/C=C/c1ccccc1

206.2 kcal/mol higher:
34
positions
C 2.673 -1.456 3.549
C 1.876 -1.800 2.473
C 0.427 -1.761 2.271
C -0.033 -3.052 2.265
C -0.024 -3.896 1.133
O -0.429 -3.424 0.041
O 0.009 -1.184 1.099
C 0.298 0.475 1.390
C -0.307 0.984 0.070
C 0.126 1.710 -0.792
C -0.636 2.327 -2.060
C -1.919 2.596 -2.152
C -2.493 3.260 -3.202
C -1.498 3.541 -4.219
C -0.254 3.248 -4.249
C 0.250 2.650 -3.099
H 3.649 -1.492 3.379
H 2.241 -0.961 4.260
H 2.331 -2.315 1.504
H 0.078 -1.149 3.258
H 0.331 -3.695 3.186
H -1.313 -3.045 2.343
H 1.189 -3.948 0.978
H -0.315 -4.917 1.334
H -0.428 -2.381 0.020
H 1.401 0.436 0.958
H -0.036 0.877 2.189
H -1.567 0.973 -0.067
H 1.259 1.628 -1.009
H -2.591 2.147 -1.332
H -3.521 3.492 -3.265
H -1.890 4.328 -5.070
H 0.406 3.775 -4.995
H 1.267 2.454 -3.143

Relaxed:
34
positions
C 2.641 -1.352 3.438
C 1.903 -1.792 2.421
C 0.404 -1.729 2.398
C -0.253 -3.106 2.407
C 0.056 -3.969 1.192
O -0.551 -3.496 0.006
O -0.060 -1.054 1.229
C 0.303 0.320 1.186
C -0.444 0.965 0.071
C 0.164 1.605 -0.933
C -0.488 2.295 -2.051
C -1.867 2.529 -2.099
C -2.437 3.182 -3.182
C -1.642 3.620 -4.239
C -0.271 3.400 -4.201
C 0.299 2.746 -3.114
H 3.719 -1.429 3.432
H 2.180 -0.906 4.311
H 2.381 -2.222 1.548
H 0.068 -1.171 3.282
H 0.080 -3.625 3.309
H -1.334 -2.972 2.475
H 1.139 -4.068 1.063
H -0.339 -4.970 1.359
H -0.431 -2.540 -0.005
H 1.380 0.434 1.047
H 0.037 0.780 2.146
H -1.523 0.887 0.114
H 1.250 1.624 -0.945
H -2.497 2.210 -1.282
H -3.503 3.357 -3.201
H -2.089 4.132 -5.079
H 0.357 3.740 -5.013
H 1.368 2.578 -3.087

O=CCC(=O)/N=C/[C@H]1CO1

3.9 kcal/mol higher:
17
positions
O -0.850 1.920 -1.336
C -1.134 1.180 -2.244
C -0.392 -0.097 -2.549
C 0.715 -0.334 -1.548
O 1.878 -0.143 -1.794
N 0.267 -0.873 -0.330
C 0.334 -0.158 0.717
C -0.050 -0.715 2.025
C 0.640 -0.241 3.230
O -0.668 0.218 2.917
H -1.971 1.412 -2.922
H 0.032 -0.020 -3.551
H -1.107 -0.921 -2.542
H 0.662 0.883 0.701
H -0.482 -1.706 2.012
H 0.707 -0.905 4.081
H 1.501 0.577 3.125

Relaxed:
17
positions
O -0.850 1.920 -1.336
C -1.134 1.180 -2.244
C -0.392 -0.097 -2.549
C 0.715 -0.334 -1.548
O 1.878 -0.143 -1.794
N 0.267 -0.873 -0.330
C 0.334 -0.158 0.717
C -0.050 -0.715 2.025
C 0.640 -0.241 3.230
O -0.668 0.218 2.917
H -1.971 1.412 -2.922
H 0.032 -0.020 -3.551
H -1.107 -0.921 -2.542
H 0.662 0.883 0.701
H -0.482 -1.706 2.012
H 0.707 -0.905 4.081
H 1.422 0.503 3.134